## Bond lengths and angles of O=C(NF)NOc1ccccc1, calculated (gas phase, atoms numbered as in the SMILES, hydrogens last)

bond	length (Å)
O1=C2	1.201
C2-N3	1.416
N3-F4	1.413
C2-N5	1.373
N5-O6	1.387
O6-C7	1.387
C7:C8	1.390
C8:C9	1.386
C9:C10	1.393
C10:C11	1.388
C11:C12	1.393
C12:C7	1.384
N3-H13	1.014
N5-H14	1.008
C8-H15	1.080
C9-H16	1.080
C10-H17	1.080
C11-H18	1.081
C12-H19	1.078

angle	value (degrees)
O1-C2-N3	119.6
O1-C2-N5	126.4
N3-C2-N5	113.9
C2-N3-F4	111.3
C2-N5-O6	113.8
N5-O6-C7	113.4
O6-C7-C8	114.1
O6-C7-C12	124.3
C8-C7-C12	121.6
C7-C8-C9	119.1
C8-C9-C10	120.5
C9-C10-C11	119.4
C10-C11-C12	120.9
C11-C12-C7	118.5